## Enthalpies of isomers of C9H15N, calculated (gas phase, 298.15 K, ±0.8 kJ/mol)

| isomer | ΔH relative to the lowest isomer listed (kJ/mol) |
| --- | --- |
| CC[C@@H]1CCC[C@H](C#N)C1 | 0 |
| CC[C@@H]1CCC[C@@H](C#N)C1 | 7 |